## Conformers, computed (isolated molecules, atoms numbered as in the SMILES, hydrogens last, ±0.4 kJ/mol)

### C/N=C(\CP(C)C)OC

| conformer | shape | ΔE (kJ/mol) |
| --- | --- | --- |
| 1 | N2-C3-C4-P5 -93°; C3-C4-P5-C6 -53°; N2-C3-O8-C9 1° | 0.00 |
| 2 | N2-C3-C4-P5 -84°; C3-C4-P5-C6 -74°; N2-C3-O8-C9 1° | 1.32 |
| 3 | N2-C3-C4-P5 -103°; C3-C4-P5-C6 68°; N2-C3-O8-C9 1° | 4.86 |
| 4 | N2-C3-C4-P5 -108°; C3-C4-P5-C6 172°; N2-C3-O8-C9 1° | 5.78 |

### CO[C@@H](O)/C=C\C(=O)S

| conformer | shape | ΔE (kJ/mol) |
| --- | --- | --- |
| 1 | C1-O2-C3-O4 66°; O2-C3-O4-H14 -166°; O2-C3-C5-C6 168°; C5-C6-C7-O8 13°; C6-C7-S9-H17 -179°; hydrogen bond O4-H···O8 2.05 Å | 0.00 |
| 2 | C1-O2-C3-O4 64°; O2-C3-O4-H14 65°; O2-C3-C5-C6 -73°; C5-C6-C7-O8 -16°; C6-C7-S9-H17 -180°; hydrogen bond O4-H···O8 1.80 Å | 2.68 |
| 3 | C1-O2-C3-O4 63°; O2-C3-O4-H14 64°; O2-C3-C5-C6 -67°; C5-C6-C7-O8 -24°; C6-C7-S9-H17 180°; hydrogen bond O4-H···O8 1.83 Å | 2.71 |
| 4 | C1-O2-C3-O4 65°; O2-C3-O4-H14 66°; O2-C3-C5-C6 -78°; C5-C6-C7-O8 -10°; C6-C7-S9-H17 -179°; hydrogen bond O4-H···O8 1.78 Å | 2.91 |
| 5 | C1-O2-C3-O4 66°; O2-C3-O4-H14 -167°; O2-C3-C5-C6 166°; C5-C6-C7-O8 18°; C6-C7-S9-H17 2°; hydrogen bond O4-H···O8 2.06 Å | 5.34 |

### FC(F)[C@@H]1CCS[C@@H]2CC[C@@H](N[C@H]3CS3)[C@H]21

| conformer | shape | ΔE (kJ/mol) |
| --- | --- | --- |
| 1 | F1-C2-C4-C5 -58°; C10-C11-N12-C13 -80°; C11-N12-C13-C14 -149°; C2 on C4 equatorial; C9 on C8 equatorial; C11 on C16 equatorial | 0.00 |
| 2 | F1-C2-C4-C5 -53°; C10-C11-N12-C13 -60°; C11-N12-C13-C14 -143°; C2 on C4 equatorial; C9 on C8 equatorial; C11 on C16 equatorial | 2.11 |
| 3 | F1-C2-C4-C5 -169°; C10-C11-N12-C13 -65°; C11-N12-C13-C14 105°; C2 on C4 equatorial; C9 on C8 equatorial; C11 on C16 equatorial | 14.10 |
| 4 | F1-C2-C4-C5 -57°; C10-C11-N12-C13 -71°; C11-N12-C13-C14 105°; C2 on C4 equatorial; C9 on C8 equatorial; C11 on C16 equatorial | 18.16 |

### FC(F)[C@@H]1CCS[C@H]2CC[C@@H](N[C@@H]3CS3)[C@@H]21

| conformer | shape | ΔE (kJ/mol) |
| --- | --- | --- |
| 1 | F1-C2-C4-C5 -51°; C10-C11-N12-C13 -79°; C11-N12-C13-C14 158°; C2 on C4 axial; C9 on C8 equatorial; C11 on C16 equatorial | 0.00 |
| 2 | F1-C2-C4-C5 63°; C10-C11-N12-C13 -158°; C11-N12-C13-C14 146°; C2 on C4 axial; C9 on C8 equatorial; C11 on C16 equatorial | 0.62 |
| 3 | F1-C2-C4-C5 65°; C10-C11-N12-C13 69°; C11-N12-C13-C14 163°; C2 on C4 axial; C9 on C8 equatorial; C11 on C16 equatorial | 3.00 |
| 4 | F1-C2-C4-C5 74°; C10-C11-N12-C13 62°; C11-N12-C13-C14 159° | 9.90 |
| 5 | F1-C2-C4-C5 67°; C10-C11-N12-C13 -64°; C11-N12-C13-C14 -91°; C2 on C4 axial; C9 on C8 equatorial; C11 on C16 equatorial | 11.08 |

### C=CC[C@@H](N)Cc1ccncc1

| conformer | shape | ΔE (kJ/mol) |
| --- | --- | --- |
| 1 | C1-C2-C3-C4 -113°; C2-C3-C4-N5 66°; C3-C4-N5-H19 -55°; C3-C4-C6-C7 178°; C4-C6-C7-C8 96° | 0.00 |
| 2 | C1-C2-C3-C4 -124°; C2-C3-C4-N5 -63°; C3-C4-N5-H19 -63°; C3-C4-C6-C7 175°; C4-C6-C7-C8 98° | 4.92 |
| 3 | C1-C2-C3-C4 129°; C2-C3-C4-N5 172°; C3-C4-N5-H19 -59°; C3-C4-C6-C7 -66°; C4-C6-C7-C8 95° | 5.28 |
| 4 | C1-C2-C3-C4 124°; C2-C3-C4-N5 65°; C3-C4-N5-H19 -176°; C3-C4-C6-C7 179°; C4-C6-C7-C8 102° | 7.06 |
| 5 | C1-C2-C3-C4 104°; C2-C3-C4-N5 -63°; C3-C4-N5-H19 -62°; C3-C4-C6-C7 59°; C4-C6-C7-C8 69° | 7.38 |

### C[C@@H](NC(=O)c1ccccc1)C(C)(C)C

| conformer | shape | ΔE (kJ/mol) |
| --- | --- | --- |
| 1 | C1-C2-N3-C4 -127°; C2-N3-C4-O5 -3°; N3-C4-C6-C7 -157°; C1-C2-C12-C13 58° | 0.00 |
| 2 | C1-C2-N3-C4 -131°; C2-N3-C4-O5 -2°; N3-C4-C6-C7 155°; C1-C2-C12-C13 60° | 0.59 |